Dissociation curves (calculated, isolated molecules, molecules kept rigid in the shapes that they have in contact, zero with the same shapes far apart, from a machine-learned potential, ±0.4 kJ/mol):

fluorobenzene (Fc1ccccc1) and fluorine (FF), C···F:

| distance (Å) | interaction energy (kJ/mol) |
| --- | --- |
| 2.61 | -1.9 |
| 2.81 | -4.8 |
| 3.01 | -5.4 |
| 3.21 | -5.1 |
| 3.41 | -4.4 |
| 3.71 | -3.3 |
| 4.01 | -2.3 |
| 4.51 | -1.3 |
| 5.01 | -0.7 |
| 6.01 | -0.2 |
| 7.01 | -0.1 |
| 9.01 | 0.0 |

nitromethane (C[N+](=O)[O-]) and cyclopentane (C1CCCC1), N···C:

| distance (Å) | interaction energy (kJ/mol) |
| --- | --- |
| 3.05 | -5.1 |
| 3.25 | -11.9 |
| 3.45 | -13.4 |
| 3.65 | -12.6 |
| 3.85 | -10.9 |
| 4.15 | -8.1 |
| 4.45 | -5.8 |
| 4.95 | -3.2 |
| 5.45 | -1.8 |
| 6.45 | -0.7 |
| 7.45 | -0.3 |
| 9.45 | -0.1 |

SCCCl and pyrrole (c1cc[nH]c1), S···N:

| distance (Å) | interaction energy (kJ/mol) |
| --- | --- |
| 2.94 | -13.2 |
| 3.14 | -23.4 |
| 3.34 | -25.7 |
| 3.54 | -24.3 |
| 3.74 | -21.5 |
| 4.04 | -16.9 |
| 4.34 | -12.9 |
| 4.84 | -8.2 |
| 5.34 | -5.2 |
| 6.34 | -2.5 |
| 7.34 | -1.3 |
| 9.34 | -0.5 |

O=COCCO and dimethyl sulfide (CSC), H···S:

| distance (Å) | interaction energy (kJ/mol) |
| --- | --- |
| 1.96 | -16.3 |
| 2.16 | -29.2 |
| 2.36 | -32.1 |
| 2.56 | -30.5 |
| 2.76 | -27.0 |
| 3.06 | -21.0 |
| 3.36 | -15.8 |
| 3.86 | -9.4 |
| 4.36 | -5.5 |
| 5.36 | -1.9 |
| 6.36 | -0.6 |
| 8.36 | -0.1 |

C=CCC=O and uracil (O=c1cc[nH]c(=O)[nH]1), O···H:

| distance (Å) | interaction energy (kJ/mol) |
| --- | --- |
| 1.46 | -17.7 |
| 1.66 | -41.1 |
| 1.86 | -46.2 |
| 2.06 | -43.6 |
| 2.26 | -38.2 |
| 2.56 | -29.7 |
| 2.86 | -22.6 |
| 3.36 | -14.4 |
| 3.86 | -9.6 |
| 4.86 | -4.7 |
| 5.86 | -2.7 |
| 7.86 | -1.2 |

O=C(C[SiH3])NO and chlorobenzene (Clc1ccccc1), C···Cl:

| distance (Å) | interaction energy (kJ/mol) |
| --- | --- |
| 3.31 | -14.1 |
| 3.51 | -24.4 |
| 3.71 | -26.8 |
| 3.91 | -25.4 |
| 4.11 | -22.5 |
| 4.41 | -17.7 |
| 4.71 | -13.6 |
| 5.21 | -8.6 |
| 5.71 | -5.5 |
| 6.71 | -2.5 |
| 7.71 | -1.3 |
| 9.71 | -0.5 |